# Heats of reaction (computed, gas phase, 298.15 K, ±2 kJ/mol)

{"reaction": "CSCCC#N + water (O) = CSCCC(N)=O", "type": "addition of water to the C≡N bond", "heat_of_reaction_kj_per_mol": -74.5}
{"reaction": "O=C(OCF)OCF + chlorine (ClCl) = O=C(OCF)OC(F)Cl + hydrogen chloride (Cl)", "type": "chlorination of a saturated carbon", "heat_of_reaction_kj_per_mol": -116.4}
{"reaction": "NCOC(=O)CN + chlorine (ClCl) = NCOC(=O)C(N)Cl + hydrogen chloride (Cl)", "type": "chlorination of a saturated carbon", "heat_of_reaction_kj_per_mol": -131.9}
{"reaction": "CN(C)CCP(C)(C)=O + chlorine (ClCl) = CN(C)CC(Cl)P(C)(C)=O + hydrogen chloride (Cl)", "type": "chlorination of a saturated carbon", "heat_of_reaction_kj_per_mol": -111.6}
{"reaction": "CN=C(C)B(O)O + chlorine (ClCl) = CC(=NCCl)B(O)O + hydrogen chloride (Cl)", "type": "chlorination of a saturated carbon", "heat_of_reaction_kj_per_mol": -117.0}
{"reaction": "C=CCC(N)CC=C + hydrogen ([H][H]) = C=CCC(N)CCC", "type": "hydrogenation of the C=C bond", "heat_of_reaction_kj_per_mol": -125.0}
{"reaction": "CC(C)(C)C=CC=C=O + methane (C) = ethane (CC) + CC(C)C=CC=C=O", "type": "exchange of groups with methane", "heat_of_reaction_kj_per_mol": 20.1}
{"reaction": "O=C(O)C1CC1=O + hydrogen ([H][H]) = O=C(O)C1CC1O", "type": "hydrogenation of the C=O bond", "heat_of_reaction_kj_per_mol": -136.2}